Electron affinities of radicals (computed, gas phase, 298.15 K, ±0.4 kcal/mol):

radical: anion, electron affinity (kcal/mol)
- [O]N=CCC1CCC1: [O-]N=CCC1CCC1, 35.0
- [O]N=CCC1CO1: [O-]N=CCC1CO1, 39.8
- [O]N=CCOc1ccccc1: [O-]N=CCOc1ccccc1, 46.8
- ON=CC[S]: ON=CC[S-], 54.4
- [O]N=CC[SiH3]: [O-]N=CC[SiH3], 41.0
- [O]N=CCc1ccc(C(F)(F)F)cc1: [O-]N=CCc1ccc(C(F)(F)F)cc1, 46.8